**Enthalpies of isomers, computed (gas phase, 298.15 K)**

C17H21ClN2OS2 (±0.014 eV):

isomer: relative enthalpy (eV)
O=C(NC1CC1)N[C@H]1CCC[C@H]1Sc1cc(Cl)cc2c1SCC2: 0.024
O=C(NC1CC1)N[C@H]1CCC[C@@H]1Sc1cc(Cl)cc2c1SCC2: 0.000

C12H15N5O2S (±0.04 eV):

Cc1nccc(C#C[C@H]2[C@H](CNN)CS[C@@H]2[N+](=O)[O-])n1: 4.506
Cc1nccnc1Sc1cnnc([C@H](CO)CCO)n1: 0.883
Cc1ccncc1S[C@](O)(C=O)n1ncnc1N(C)C: 0.515
O=S(=O)(Nc1nncc2ccccc12)[C@H]1CCNCN1: 0.426
Cc1c(NCCc2cccnn2)ccnc1S(N)(=O)=O: 0.398
NC(=O)N1CS[C@](O)(/C=C/c2nncc3c2CCN3)C1: 0.132
CC(=O)[C@]1(O)CCNC[C@H]1Sc1[nH]nc2cncnc12: 0.062
O=C[C@H]1SCC[C@H]1NC(=O)N1CCc2nncnc2C1: 0.000

C17H26N4O3 (±0.04 eV):

CC(C)[C@]1([N+](=O)[O-])CC[C@@](CC(=O)c2ncncn2)(C(C)(C)C)C1: 2.145
CCN(c1cnc(C(C)=O)[nH]1)[C@]1(NC(=O)C2CCC2)COC[C@@H]1C: 0.431
CNC[C@]12CC[C@H](C(C)=O)[C@@H](OCc3cc(N)ncn3)[C@H]1CCO2: 0.000

C12H23BN2O4 (±0.013 eV):

O=C(O[C@H]1CCN[C@@H](B(O)O)C1)N1CCCCCC1: 0.010
O=C(O[C@H]1CCN[C@H](B(O)O)C1)N1CCCCCC1: 0.000